Calculated bond dissociation enthalpy by substituent (isolated molecules, 298.15 K, ±1.8 kJ/mol)

| substituent | molecule | product | bond dissociation enthalpy (kJ/mol) |
| --- | --- | --- | --- |
| propynyl | CC#CNC(=S)NS | CC#CNC(=S)[N]S + [H] | 342 |
| phenyl | S=C(NS)Nc1ccccc1 | S=C([N]S)Nc1ccccc1 + [H] | 342 |
| H | NC(=S)NS | NC(=S)[N]S + [H] | 350 |
| silyl | [SiH3]NC(=S)NS | [SiH3]NC(=S)[N]S + [H] | 353 |
| methoxymethyl | COCNC(=S)NS | COCNC(=S)[N]S + [H] | 356 |
| aminomethyl | NCNC(=S)NS | NCNC(=S)[N]S + [H] | 356 |

| substituent | molecule | product | bond dissociation enthalpy (kJ/mol) |
| --- | --- | --- | --- |
| methylsulfonyl | CSCCCCS(C)(=O)=O | CSCC[CH]CS(C)(=O)=O + [H] | 399 |
| bromo | CSCCCCBr | CSCC[CH]CBr + [H] | 402 |
| mercapto | CSCCCCS | CSCC[CH]CS + [H] | 406 |
| benzyl | CSCCCCCc1ccccc1 | CSCC[CH]CCc1ccccc1 + [H] | 407 |
| carbamoyl | CSCCCCC(N)=O | CSCC[CH]CC(N)=O + [H] | 409 |
| dimethylamino | CSCCCCN(C)C | CSCC[CH]CN(C)C + [H] | 410 |
| chloro | CSCCCCCl | CSCC[CH]CCl + [H] | 411 |
| hydroxy | CSCCCCO | CSCC[CH]CO + [H] | 411 |
| phenyl | CSCCCCc1ccccc1 | CSCC[CH]Cc1ccccc1 + [H] | 411 |
| ethyl | CCCCCCSC | CCC[CH]CCSC + [H] | 414 |
| cyclopropyl | CSCCCCC1CC1 | CSCC[CH]CC1CC1 + [H] | 414 |
| cyano | CSCCCCC#N | CSCC[CH]CC#N + [H] | 415 |
| acetamido | CSCCCCNC(C)=O | CSCC[CH]CNC(C)=O + [H] | 415 |
| acetoxy | CSCCCCOC(C)=O | CSCC[CH]COC(C)=O + [H] | 415 |
| acetyl | CSCCCCC(C)=O | CSCC[CH]CC(C)=O + [H] | 416 |
| peroxycarboxy | CSCCCCC(=O)OO | CSCC[CH]CC(=O)OO + [H] | 416 |
| methoxycarbonyl | COC(=O)CCCCSC | COC(=O)C[CH]CCSC + [H] | 418 |
| methoxy | COCCCCSC | COC[CH]CCSC + [H] | 419 |
| fluoro | CSCCCCF | CSCC[CH]CF + [H] | 419 |
| ethynyl | C#CCCCCSC | C#CC[CH]CCSC + [H] | 422 |